Computed bond lengths and angles (gas phase, atoms numbered as in the SMILES, hydrogens last)

CO/C(CCC#N)=N\CC1CC1:

bond: length (Å)
C1-O2: 1.423
O2-C3: 1.360
C3-C4: 1.503
C4-C5: 1.525
C5-C6: 1.463
C6#N7: 1.156
C3=N8: 1.264
N8-C9: 1.455
C9-C10: 1.508
C10-C11: 1.499
C11-C12: 1.507
C12-C10: 1.499

angle: value (degrees)
C1-O2-C3: 119.6
O2-C3-C4: 118.3
O2-C3-N8: 120.8
C4-C3-N8: 120.9
C3-C4-C5: 111.3
C4-C5-C6: 110.6
C5-C6-N7: 178.5
C3-N8-C9: 117.8
N8-C9-C10: 111.0
C9-C10-C11: 120.5
C9-C10-C12: 120.5
C11-C10-C12: 60.3
C10-C11-C12: 59.8
C11-C12-C10: 59.8

CO/C(CCC#N)=N\CO:

bond: length (Å)
C1-O2: 1.425
O2-C3: 1.358
C3-C4: 1.502
C4-C5: 1.525
C5-C6: 1.463
C6#N7: 1.156
C3=N8: 1.265
N8-C9: 1.447
C9-O10: 1.404

angle: value (degrees)
C1-O2-C3: 119.7
O2-C3-C4: 118.6
O2-C3-N8: 120.3
C4-C3-N8: 121.1
C3-C4-C5: 111.3
C4-C5-C6: 110.5
C5-C6-N7: 178.4
C3-N8-C9: 117.9
N8-C9-O10: 110.2

CO/C(CCC#N)=N/CSC:

bond: length (Å)
C1-O2: 1.427
O2-C3: 1.347
C3-C4: 1.503
C4-C5: 1.534
C5-C6: 1.461
C6#N7: 1.156
C3=N8: 1.269
N8-C9: 1.447
C9-S10: 1.811
S10-C11: 1.802

angle: value (degrees)
C1-O2-C3: 115.9
O2-C3-C4: 109.6
O2-C3-N8: 120.4
C4-C3-N8: 129.9
C3-C4-C5: 110.1
C4-C5-C6: 111.2
C5-C6-N7: 178.7
C3-N8-C9: 119.3
N8-C9-S10: 114.1
C9-S10-C11: 98.8

CO/C(CCC#N)=N\CSC:

bond: length (Å)
C1-O2: 1.422
O2-C3: 1.354
C3-C4: 1.505
C4-C5: 1.525
C5-C6: 1.463
C6#N7: 1.156
C3=N8: 1.267
N8-C9: 1.451
C9-S10: 1.807
S10-C11: 1.803

angle: value (degrees)
C1-O2-C3: 119.7
O2-C3-C4: 118.6
O2-C3-N8: 121.4
C4-C3-N8: 120.1
C3-C4-C5: 112.0
C4-C5-C6: 111.9
C5-C6-N7: 178.0
C3-N8-C9: 117.8
N8-C9-S10: 112.4
C9-S10-C11: 98.8

CO/C(CCC#N)=N/Cc1ccc(C#N)cc1:

bond: length (Å)
C1-O2: 1.428
O2-C3: 1.351
C3-C4: 1.506
C4-C5: 1.535
C5-C6: 1.463
C6#N7: 1.156
C3=N8: 1.264
N8-C9: 1.454
C9-C10: 1.508
C10:C11: 1.396
C11:C12: 1.384
C12:C13: 1.398
C13-C14: 1.434
C14#N15: 1.158
C13:C16: 1.393
C16:C17: 1.390
C17:C10: 1.391

angle: value (degrees)
C1-O2-C3: 115.7
O2-C3-C4: 108.9
O2-C3-N8: 120.6
C4-C3-N8: 130.5
C3-C4-C5: 111.9
C4-C5-C6: 111.5
C5-C6-N7: 177.3
C3-N8-C9: 120.9
N8-C9-C10: 109.5
C9-C10-C11: 119.8
C9-C10-C17: 120.8
C11-C10-C17: 119.4
C10-C11-C12: 120.6
C11-C12-C13: 119.6

CO/C(CCC#N)=N\Cc1ccc(C#N)cc1:

bond: length (Å)
C1-O2: 1.424
O2-C3: 1.357
C3-C4: 1.505
C4-C5: 1.526
C5-C6: 1.463
C6#N7: 1.156
C3=N8: 1.263
N8-C9: 1.452
C9-C10: 1.506
C10:C11: 1.394
C11:C12: 1.387
C12:C13: 1.396
C13-C14: 1.434
C14#N15: 1.158
C13:C16: 1.396
C16:C17: 1.387
C17:C10: 1.394

angle: value (degrees)
C1-O2-C3: 119.5
O2-C3-C4: 118.7
O2-C3-N8: 121.1
C4-C3-N8: 120.1
C3-C4-C5: 112.0
C4-C5-C6: 112.2
C5-C6-N7: 178.7
C3-N8-C9: 118.3
N8-C9-C10: 111.1
C9-C10-C11: 119.9
C9-C10-C17: 120.9
C11-C10-C17: 119.2
C10-C11-C12: 120.9
C11-C12-C13: 119.5